Conformers (computed, gas phase, atoms numbered as in the SMILES, hydrogens last, ±0.004 eV)

C/N=C(/N)CS(C)(=O)=O:

conformer	shape	energy above the lowest (eV)
1	N2-C3-N4-H13 -13°; N2-C3-C5-S6 112°; C3-C5-S6-C7 -59°; hydrogen bond N4-H···O8 2.19 Å	0.000
2	N2-C3-N4-H13 14°; N2-C3-C5-S6 -105°; C3-C5-S6-C7 -177°; hydrogen bond N4-H···O8 2.29 Å	0.060
3	N2-C3-N4-H13 12°; N2-C3-C5-S6 83°; C3-C5-S6-C7 54°	0.094

19
C/N=C(/N)CS(C)(=O)=O conformer 1, 0.000 eV
C -2.109 -1.111 -0.044
N -0.833 -1.641 -0.491
C 0.077 -0.843 -0.891
N 1.252 -1.334 -1.414
C -0.020 0.666 -0.917
S 1.068 1.466 0.248
C 0.572 0.805 1.807
O 2.406 1.014 -0.021
O 0.771 2.865 0.229
H -2.757 -1.944 0.213
H -2.613 -0.526 -0.818
H -2.012 -0.485 0.848
H 1.377 -2.320 -1.254
H 2.071 -0.769 -1.245
H -1.024 1.022 -0.706
H 0.306 1.062 -1.880
H -0.452 1.109 2.009
H 0.672 -0.277 1.787
H 1.247 1.240 2.540

19
C/N=C(/N)CS(C)(=O)=O conformer 2, 0.060 eV
C 0.561 -0.371 -2.547
N 1.601 0.027 -1.613
C 1.384 -0.063 -0.365
N 2.373 0.253 0.550
C 0.117 -0.589 0.280
S -0.850 0.760 0.926
C -2.218 -0.053 1.691
O -0.078 1.393 1.960
O -1.345 1.531 -0.174
H -0.373 0.167 -2.375
H 0.899 -0.145 -3.554
H 0.365 -1.446 -2.501
H 3.134 0.756 0.120
H 2.030 0.699 1.388
H -0.505 -1.120 -0.434
H 0.366 -1.235 1.121
H -2.834 0.742 2.105
H -2.773 -0.606 0.939
H -1.855 -0.701 2.483

19
C/N=C(/N)CS(C)(=O)=O conformer 3, 0.094 eV
C -1.216 1.122 1.914
N 0.179 0.765 1.771
C 0.555 -0.153 0.981
N 1.922 -0.362 0.790
C -0.303 -1.042 0.112
S -0.794 -0.304 -1.444
C 0.717 0.218 -2.190
O -1.572 0.863 -1.155
O -1.349 -1.360 -2.237
H -1.438 1.204 2.976
H -1.378 2.099 1.462
H -1.922 0.431 1.452
H 2.470 0.135 1.476
H 2.198 -1.326 0.700
H 0.208 -1.969 -0.142
H -1.254 -1.287 0.582
H 1.356 -0.645 -2.353
H 0.422 0.658 -3.140
H 1.200 0.951 -1.554

C/N=C(/O)CC(=O)O:

conformer	shape	energy above the lowest (eV)
1	N2-C3-O4-H12 3°; N2-C3-C5-C6 -83°; C3-C5-C6-O7 10°; C5-C6-O8-H15 -179°	0.000
2	N2-C3-O4-H12 -1°; N2-C3-C5-C6 68°; C3-C5-C6-O7 -138°; C5-C6-O8-H15 179°	0.008
3	N2-C3-O4-H12 2°; N2-C3-C5-C6 -105°; C3-C5-C6-O7 -132°; C5-C6-O8-H15 180°	0.018
4	N2-C3-O4-H12 -2°; N2-C3-C5-C6 112°; C3-C5-C6-O7 -139°; C5-C6-O8-H15 -4°	0.069
5	N2-C3-O4-H12 -179°; N2-C3-C5-C6 180°; C3-C5-C6-O7 -1°; C5-C6-O8-H15 180°; hydrogen bond O4-H···O7 1.78 Å	0.129

15
C/N=C(/O)CC(=O)O conformer 1, 0.000 eV
C -1.930 0.142 -0.642
N -1.519 -0.649 0.507
C -0.365 -0.465 0.980
O 0.066 -1.207 2.027
C 0.682 0.514 0.542
C 1.493 0.000 -0.621
O 1.253 -0.976 -1.276
O 2.543 0.810 -0.863
H -1.989 1.206 -0.400
H -2.919 -0.182 -0.952
H -1.250 0.010 -1.485
H -0.647 -1.830 2.215
H 1.357 0.738 1.365
H 0.223 1.452 0.227
H 3.004 0.439 -1.625

15
C/N=C(/O)CC(=O)O conformer 2, 0.008 eV
C 0.495 -1.461 1.157
N 1.136 -1.101 -0.092
C 0.538 -0.349 -0.910
O 1.149 0.009 -2.063
C -0.842 0.248 -0.809
C -0.971 1.283 0.281
O -1.903 1.379 1.033
O 0.082 2.120 0.302
H 0.638 -2.525 1.331
H 0.982 -0.928 1.974
H -0.575 -1.245 1.199
H 2.021 -0.404 -2.034
H -1.587 -0.519 -0.620
H -1.075 0.733 -1.755
H -0.089 2.760 1.005

15
C/N=C(/O)CC(=O)O conformer 3, 0.018 eV
C -0.280 -0.785 -1.910
N -1.273 -0.504 -0.885
C -0.970 0.262 0.069
O -1.869 0.506 1.052
C 0.310 1.006 0.331
C 1.123 0.374 1.436
O 1.612 0.959 2.362
O 1.269 -0.953 1.241
H -0.698 -1.503 -2.609
H -0.017 0.113 -2.473
H 0.629 -1.212 -1.485
H -2.646 -0.023 0.832
H 0.090 2.026 0.630
H 0.923 1.017 -0.568
H 1.798 -1.282 1.978

15
C/N=C(/O)CC(=O)O conformer 4, 0.069 eV
C 0.608 -1.913 0.929
N 1.217 -0.593 0.840
C 0.745 0.252 0.037
O 1.311 1.497 -0.022
C -0.404 0.146 -0.921
C -1.604 1.019 -0.564
O -2.730 0.626 -0.665
O -1.331 2.270 -0.166
H 1.190 -2.514 1.620
H 0.595 -2.422 -0.035
H -0.414 -1.854 1.304
H 2.007 1.504 0.648
H -0.058 0.467 -1.906
H -0.760 -0.875 -0.993
H -0.373 2.393 -0.106

C/N=C(\O)CC(C)=O:

conformer	shape	energy above the lowest (eV)
1	N2-C3-O4-H12 -164°; N2-C3-C5-C6 140°; C3-C5-C6-C7 -146°; hydrogen bond O4-H···O8 1.82 Å	0.000
2	N2-C3-O4-H12 5°; N2-C3-C5-C6 -102°; C3-C5-C6-C7 -178°	0.165

17
C/N=C(\O)CC(C)=O conformer 1, 0.000 eV
C -0.547 0.457 3.041
N 0.287 0.077 1.909
C -0.096 0.468 0.770
O -1.207 1.211 0.567
C 0.744 0.158 -0.442
C -0.034 -0.229 -1.682
C 0.596 -1.242 -2.589
O -1.106 0.285 -1.941
H -0.218 -0.094 3.917
H -0.452 1.524 3.247
H -1.602 0.250 2.859
H -1.420 1.171 -0.382
H 1.470 -0.603 -0.173
H 1.303 1.060 -0.717
H 0.017 -1.344 -3.501
H 0.646 -2.199 -2.068
H 1.621 -0.950 -2.817

17
C/N=C(\O)CC(C)=O conformer 2, 0.165 eV
C 0.829 -1.059 -2.678
N -0.092 -0.441 -1.739
C 0.078 -0.697 -0.511
O 1.022 -1.511 0.031
C -0.780 -0.088 0.545
C -0.084 1.066 1.251
C -0.865 1.710 2.367
O 1.015 1.447 0.926
H 0.795 -2.152 -2.627
H 1.860 -0.733 -2.506
H 0.557 -0.767 -3.687
H 1.617 -1.813 -0.661
H -1.052 -0.836 1.292
H -1.697 0.283 0.089
H -0.269 2.491 2.829
H -1.788 2.135 1.971
H -1.145 0.963 3.109